## Geometry and vibrations (computed, isolated molecules, Å, at the energy minimum)

### CC(C)(C)CC(=O)OC(=O)CCF, C9H15FO3

Vibrational wavenumbers, cm⁻¹: 19, 26, 43, 68, 101, 110, 176, 184, 226, 253, 267, 277, 286, 314, 360, 392, 394, 428, 438, 483, 542, 618, 674, 750, 770, 806, 890, 928, 930, 953, 954, 964, 969, 1021, 1056, 1068, 1074, 1107, 1124, 1149, 1237, 1244, 1261, 1279, 1285, 1325, 1354, 1396, 1406, 1411, 1431, 1437, 1451, 1480, 1487, 1488, 1491, 1513, 1515, 1515, 1521, 1808, 1850, 3027, 3031, 3035, 3066, 3078, 3084, 3105, 3107, 3108, 3111, 3114, 3116, 3126, 3132, 3146
Zero-point energy: 614.7 kJ/mol
Entropy at 298.15 K (vibrations below 60 cm^-1 counted as 60): 506.6 J/(mol K)
Rotational constants (GHz): 1.323, 0.426, 0.392

28
CC(C)(C)CC(=O)OC(=O)CCF C9H15FO3
C 1.8524 0.9345 -1.1532
C 1.7142 0.6313 0.3363
C 1.4902 -0.8650 0.5434
C 2.9924 1.0527 1.0576
C 0.5583 1.4520 0.9509
C -0.7785 1.1356 0.3512
O -1.2554 1.6462 -0.6246
O -1.4279 0.1717 1.0759
C -2.5656 -0.4442 0.5606
O -3.4488 -0.7088 1.3136
C -2.5480 -0.8182 -0.9015
C -3.2251 -2.1490 -1.1144
F -2.4453 -3.1464 -0.5455
H 2.6990 0.3853 -1.5662
H 2.0214 1.9986 -1.3219
H 0.9597 0.6489 -1.7088
H 1.3524 -1.1008 1.5990
H 0.6138 -1.2257 0.0044
H 2.3542 -1.4213 0.1791
H 3.8479 0.5067 0.6593
H 3.1809 2.1190 0.9265
H 2.9259 0.8457 2.1263
H 0.7445 2.5113 0.7781
H 0.5164 1.2651 2.0231
H -3.0781 -0.0369 -1.4461
H -1.5322 -0.8438 -1.2882
H -3.3168 -2.3667 -2.1766
H -4.2021 -2.1777 -0.6385

### COC(=O)[C@H]1C[C@H](N(C)C)OC1=O, C8H13NO4

Vibrational wavenumbers, cm⁻¹: 41, 47, 80, 100, 115, 151, 186, 221, 229, 247, 269, 279, 315, 360, 415, 462, 503, 554, 568, 668, 702, 765, 809, 814, 866, 939, 949, 993, 1015, 1048, 1073, 1101, 1121, 1124, 1175, 1186, 1196, 1206, 1211, 1233, 1256, 1286, 1324, 1350, 1375, 1397, 1430, 1445, 1480, 1480, 1493, 1497, 1502, 1507, 1509, 1517, 1532, 1796, 1838, 2985, 3002, 3070, 3090, 3090, 3094, 3100, 3116, 3130, 3134, 3150, 3155, 3188
Zero-point energy: 566.2 kJ/mol
Entropy at 298.15 K (vibrations below 60 cm^-1 counted as 60): 478.8 J/(mol K)
Rotational constants (GHz): 1.902, 0.439, 0.421

26
COC(=O)[C@H]1C[C@H](N(C)C)OC1=O C8H13NO4
C -3.1151 0.4393 -3.2610
O -1.9178 0.0576 -2.5698
C -1.7146 0.7043 -1.4218
O -2.4147 1.5908 -1.0054
C -0.5053 0.1613 -0.6973
C 0.1968 1.1747 0.1893
C 0.5601 0.4028 1.4600
N 1.9214 0.0052 1.5509
C 2.2194 -0.6456 2.8198
C 2.4023 -0.7907 0.4327
O -0.3584 -0.7412 1.4721
C -0.9541 -0.9278 0.2812
O -1.7127 -1.8242 0.0584
H -3.0830 1.4955 -3.5132
H -3.1397 -0.1715 -4.1550
H -3.9813 0.2437 -2.6355
H 0.1512 -0.3181 -1.4219
H 1.0792 1.6178 -0.2628
H -0.5059 1.9673 0.4368
H 0.3163 0.9578 2.3618
H 1.8802 -0.0143 3.6391
H 1.7387 -1.6254 2.9118
H 3.2963 -0.7746 2.9071
H 2.2868 -0.2455 -0.5015
H 3.4637 -0.9812 0.5751
H 1.8903 -1.7577 0.3488

### C=CCO/C=C/c1ccc([N+](=O)[O-])cc1, C11H11NO3

Vibrational wavenumbers, cm⁻¹: 30, 34, 56, 63, 80, 147, 170, 192, 201, 257, 291, 342, 362, 418, 444, 511, 515, 534, 574, 617, 642, 700, 715, 764, 824, 845, 856, 875, 896, 942, 950, 962, 984, 987, 994, 1014, 1032, 1053, 1122, 1125, 1136, 1203, 1204, 1274, 1281, 1316, 1322, 1340, 1348, 1373, 1385, 1421, 1445, 1457, 1507, 1536, 1578, 1646, 1647, 1688, 1706, 3000, 3036, 3161, 3172, 3186, 3195, 3198, 3206, 3234, 3234, 3260
Zero-point energy: 531.2 kJ/mol
Entropy at 298.15 K (vibrations below 60 cm^-1 counted as 60): 497.5 J/(mol K)
Rotational constants (GHz): 3.003, 0.181, 0.171

26
C=CCO/C=C/c1ccc([N+](=O)[O-])cc1 C11H11NO3
C -2.2106 3.8869 -3.0305
C -2.6211 3.4512 -1.8432
C -1.9653 2.3706 -1.0507
O -0.8378 1.8790 -1.7523
C -0.1513 0.8820 -1.1642
C -0.4026 0.3062 0.0214
C 0.4111 -0.7731 0.5828
C 1.2728 -1.5641 -0.1906
C 2.0399 -2.5614 0.3873
C 1.9342 -2.7805 1.7535
N 2.7389 -3.8373 2.3687
O 2.6289 -4.0054 3.5750
O 3.4744 -4.4884 1.6401
C 1.0804 -2.0347 2.5497
C 0.3239 -1.0370 1.9551
H -2.7431 4.6757 -3.5397
H -1.3409 3.4662 -3.5115
H -3.4958 3.8851 -1.3739
H -1.6497 2.7555 -0.0752
H -2.6692 1.5512 -0.8700
H 0.6840 0.5867 -1.7830
H -1.2179 0.6572 0.6378
H 1.3328 -1.4164 -1.2592
H 2.7046 -3.1747 -0.2002
H 1.0212 -2.2379 3.6070
H -0.3420 -0.4426 2.5658

### C=CCO/C=C\c1ccc([N+](=O)[O-])cc1, C11H11NO3

Vibrational wavenumbers, cm⁻¹: 18, 29, 58, 72, 96, 123, 151, 207, 253, 285, 312, 318, 407, 419, 422, 528, 552, 560, 595, 635, 638, 703, 753, 763, 786, 811, 850, 871, 880, 916, 937, 951, 986, 993, 1002, 1015, 1034, 1041, 1087, 1127, 1134, 1168, 1206, 1228, 1269, 1315, 1328, 1340, 1350, 1384, 1405, 1436, 1454, 1458, 1503, 1535, 1577, 1644, 1646, 1695, 1704, 3018, 3095, 3154, 3157, 3165, 3186, 3193, 3229, 3234, 3246, 3252
Zero-point energy: 531.7 kJ/mol
Entropy at 298.15 K (vibrations below 60 cm^-1 counted as 60): 493.3 J/(mol K)
Rotational constants (GHz): 1.524, 0.246, 0.228

26
C=CCO/C=C\c1ccc([N+](=O)[O-])cc1 C11H11NO3
C -2.7222 0.8567 2.1617
C -2.1562 1.9299 2.7074
C -0.7985 2.4483 2.3487
O -0.1796 1.7061 1.3073
C -0.6075 2.0181 0.0626
C -0.3361 1.2891 -1.0297
C 0.3884 0.0276 -1.1341
C 0.9885 -0.6219 -0.0438
C 1.6446 -1.8317 -0.2133
C 1.7038 -2.3949 -1.4785
N 2.3893 -3.6767 -1.6556
O 2.8994 -4.1903 -0.6699
O 2.4095 -4.1598 -2.7792
C 1.1300 -1.7818 -2.5818
C 0.4780 -0.5743 -2.3985
H -2.2176 0.2800 1.3996
H -3.7043 0.5327 2.4709
H -2.6758 2.4933 3.4739
H -0.1262 2.3767 3.2030
H -0.8557 3.5035 2.0629
H -1.1915 2.9283 -0.0152
H -0.7284 1.6929 -1.9528
H 0.9399 -0.1765 0.9360
H 2.1065 -2.3415 0.6173
H 1.1990 -2.2498 -3.5508
H 0.0226 -0.0839 -3.2482

### C[Si](C)(C)O/N=C\[C@H]1CC[C@H]2CCNC[C@@H](C(F)(F)F)[C@H]21, C14H25F3N2OSi

Vibrational wavenumbers, cm⁻¹: 18, 25, 40, 52, 77, 93, 119, 130, 140, 145, 146, 148, 159, 167, 179, 195, 200, 228, 242, 264, 283, 290, 298, 329, 356, 371, 401, 418, 453, 507, 516, 540, 561, 570, 600, 619, 676, 678, 698, 700, 704, 725, 751, 768, 771, 797, 825, 832, 855, 859, 869, 871, 895, 904, 912, 934, 949, 970, 992, 1008, 1031, 1042, 1065, 1081, 1093, 1136, 1146, 1157, 1168, 1185, 1197, 1219, 1231, 1249, 1270, 1282, 1288, 1290, 1294, 1296, 1298, 1305, 1317, 1324, 1336, 1340, 1360, 1361, 1371, 1381, 1394, 1412, 1432, 1453, 1460, 1460, 1462, 1466, 1467, 1478, 1491, 1494, 1502, 1507, 1510, 1523, 1675, 2932, 2938, 2991, 3026, 3031, 3032, 3035, 3040, 3050, 3060, 3069, 3076, 3081, 3090, 3099, 3106, 3107, 3113, 3114, 3118, 3119, 3119, 3126, 3173, 3554
Zero-point energy: 1012.8 kJ/mol
Entropy at 298.15 K (vibrations below 60 cm^-1 counted as 60): 658.2 J/(mol K)
Rotational constants (GHz): 0.427, 0.195, 0.188

46
C[Si](C)(C)O/N=C\[C@H]1CC[C@H]2CCNC[C@@H](C(F)(F)F)[C@H]21 C14H25F3N2OSi
C 2.0399 0.4615 3.4298
Si 1.5724 1.8929 2.3430
C 2.8614 2.2048 1.0404
C 1.2235 3.4293 3.3217
O 0.1662 1.3443 1.6032
N -0.3714 2.3464 0.7628
C -1.3293 1.8851 0.0550
C -1.8573 0.4863 0.0767
C -3.1292 0.2850 -0.7752
C -2.9891 -1.1027 -1.4256
C -1.8134 -1.7774 -0.7109
C -1.2472 -2.9908 -1.4476
C 0.1920 -3.3513 -1.0967
N 1.1507 -2.5248 -1.8254
C 1.4416 -1.2286 -1.2429
C 0.2841 -0.2260 -1.2900
C -0.0720 0.1735 -2.7067
F -0.9802 1.1701 -2.7145
F -0.5750 -0.7971 -3.4694
F 1.0103 0.6446 -3.3449
C -0.8540 -0.6302 -0.3361
H 2.1817 -0.4461 2.8417
H 2.9711 0.6635 3.9610
H 1.2660 0.2656 4.1720
H 2.5205 2.9642 0.3363
H 3.7948 2.5524 1.4862
H 3.0793 1.2940 0.4799
H 0.4574 3.2461 4.0756
H 2.1225 3.7813 3.8304
H 0.8695 4.2242 2.6660
H -1.7701 2.6208 -0.6070
H -2.0960 0.2690 1.1210
H -4.0159 0.3484 -0.1463
H -3.2183 1.0615 -1.5332
H -2.7636 -1.0044 -2.4866
H -3.8997 -1.6956 -1.3445
H -2.1862 -2.1285 0.2584
H -1.2882 -2.8322 -2.5243
H -1.8893 -3.8468 -1.2280
H 0.3432 -3.2975 -0.0070
H 0.3749 -4.3836 -1.3944
H 2.0184 -3.0294 -1.9311
H 1.7274 -1.3004 -0.1813
H 2.2908 -0.8089 -1.7813
H 0.6967 0.6987 -0.8755
H -0.3109 -0.9115 0.5655

### CS(=O)(=O)[C@H](CS)CCCN, C6H15NO2S2

Vibrational wavenumbers, cm⁻¹: 42, 57, 78, 119, 153, 176, 190, 224, 242, 246, 264, 275, 322, 328, 335, 360, 471, 504, 511, 594, 670, 741, 774, 801, 813, 855, 890, 935, 962, 984, 992, 1016, 1031, 1102, 1108, 1137, 1161, 1173, 1204, 1244, 1273, 1304, 1331, 1334, 1353, 1354, 1360, 1368, 1419, 1428, 1459, 1479, 1481, 1499, 1504, 1525, 1658, 2701, 3001, 3047, 3048, 3051, 3060, 3064, 3086, 3099, 3109, 3143, 3159, 3166, 3487, 3582
Zero-point energy: 574.3 kJ/mol
Entropy at 298.15 K (vibrations below 60 cm^-1 counted as 60): 482.3 J/(mol K)
Rotational constants (GHz): 0.900, 0.692, 0.447

26
CS(=O)(=O)[C@H](CS)CCCN C6H15NO2S2
C -1.2876 -0.9409 -2.0117
S -1.8165 -0.2711 -0.4670
O -1.7167 1.1626 -0.5492
O -3.0812 -0.8647 -0.1327
C -0.6197 -0.8841 0.7297
C -1.0756 -0.3842 2.0996
S -0.1095 -1.0770 3.4670
C 0.8267 -0.5412 0.3746
C 1.2163 0.9344 0.5349
C 2.0849 1.4210 -0.6147
N 1.3260 1.3416 -1.8656
H -2.0819 -0.6851 -2.7100
H -0.3491 -0.4741 -2.3015
H -1.2048 -2.0211 -1.9232
H -0.7621 -1.9671 0.6841
H -2.1295 -0.5994 2.2550
H -0.9433 0.6940 2.1715
H -0.5982 -2.3197 3.3843
H 1.4565 -1.1584 1.0153
H 1.0215 -0.8522 -0.6513
H 1.7448 1.0834 1.4773
H 0.3269 1.5642 0.5639
H 2.4382 2.4327 -0.3904
H 2.9663 0.7839 -0.7138
H 0.4949 1.9176 -1.7914
H 1.8727 1.7047 -2.6347